**Reaction enthalpies from bond strengths, calculated (isolated molecules, 298.15 K, bond dissociation enthalpies in kcal/mol, ±0.5 kcal/mol)**

C=CN(C)C[Si](C)(C)C + hydrogen chloride (Cl) → vinyl chloride (C=CCl) + CNC[Si](C)(C)C
Broken: C-N in C=CN(C)C[Si](C)(C)C 91.1, Cl-H in hydrogen chloride (Cl) 103.0
Formed: C-Cl in vinyl chloride (C=CCl) 94.6, N-H in CNC[Si](C)(C)C 90.5
ΔH = 194.1 - 185.1 = 9.0 kcal/mol

CC(C)(C)C(NC(=O)c1ccccc1)C1CC1 + hydrogen sulfide (S) → CC(C)(C)C(S)NC(=O)c1ccccc1 + cyclopropane (C1CC1)
Broken: C-C in CC(C)(C)C(NC(=O)c1ccccc1)C1CC1 92.4, S-H in hydrogen sulfide (S) 90.9
Formed: C-S in CC(C)(C)C(S)NC(=O)c1ccccc1 68.6, C-H in cyclopropane (C1CC1) 108.7
ΔH = 183.3 - 177.3 = 6.0 kcal/mol

C=CCCNC(=O)CN + hydrogen ([H][H]) → methylamine (CN) + C=CCCNC=O
Broken: C-C in C=CCCNC(=O)CN 82.3, H-H in hydrogen ([H][H]) 104.1
Formed: C-H in methylamine (CN) 92.7, C-H in C=CCCNC=O 94.1
ΔH = 186.4 - 186.8 = -0.4 kcal/mol

O=C(O)c1ccc[nH]1 + hydrogen ([H][H]) → pyrrole (c1cc[nH]c1) + formic acid (O=CO)
Broken: C-C in O=C(O)c1ccc[nH]1 116.6, H-H in hydrogen ([H][H]) 104.1
Formed: C-H in pyrrole (c1cc[nH]c1) 119.8, C-H in formic acid (O=CO) 98.4
ΔH = 220.7 - 218.2 = 2.5 kcal/mol

C=C(C)C1CCC(c2ccco2)C1 + hydrogen bromide (Br) → BrC1CCC(c2ccco2)C1 + propene (C=CC)
Broken: C-C in C=C(C)C1CCC(c2ccco2)C1 94.8, Br-H in hydrogen bromide (Br) 87.2
Formed: C-Br in BrC1CCC(c2ccco2)C1 69.7, C-H in propene (C=CC) 107.6
ΔH = 182.0 - 177.3 = 4.7 kcal/mol